# Bond dissociation enthalpy by substituent, calculated (gas phase, 298.15 K, ±0.4 kcal/mol)

substituent: molecule, product, bond dissociation enthalpy (kcal/mol)
- fluoro: FCCCCCl, F[CH]CCCCl + [H], 99.5
- 4-chlorophenyl: ClCCCCc1ccc(Cl)cc1, ClCCC[CH]c1ccc(Cl)cc1 + [H], 87.0
- isopropyl: CC(C)CCCCCl, CC(C)[CH]CCCCl + [H], 98.7
- phenoxy: ClCCCCOc1ccccc1, ClCCC[CH]Oc1ccccc1 + [H], 96.2
- carbamoyl: NC(=O)CCCCCl, NC(=O)[CH]CCCCl + [H], 94.7
- methoxymethyl: COCCCCCCl, COC[CH]CCCCl + [H], 100.0
- cyano: N#CCCCCCl, N#C[CH]CCCCl + [H], 92.8
- chloromethyl: ClCCCCCCl, ClC[CH]CCCCl + [H], 97.9